**Conformers, computed (isolated molecules, atoms numbered as in the SMILES, hydrogens last, ±0.4 kJ/mol)**

**S[C@H]1CCC[C@@H]2OCC[C@@]2(Cc2cccc3cnncc23)O1**

conformer	shape	energy above the lowest (kJ/mol)
1	H23-S1-C2-C3 -63°; C9-C10-C11-C12 52°; C10-C11-C12-C13 76°	0.00
2	H23-S1-C2-C3 -57°; C9-C10-C11-C12 64°; C10-C11-C12-C13 12°	0.20
3	H23-S1-C2-C3 59°; C9-C10-C11-C12 53°; C10-C11-C12-C13 75°	3.36
4	H23-S1-C2-C3 -49°; C9-C10-C11-C12 55°; C10-C11-C12-C13 -97°	3.81
5	H23-S1-C2-C3 163°; C9-C10-C11-C12 61°; C10-C11-C12-C13 16°	4.05

**CC(C)(C)CNC(=O)CCC(=O)O**

conformer	shape	energy above the lowest (kJ/mol)
1	C1-C2-C5-N6 178°; C2-C5-N6-C7 -99°; C5-N6-C7-O8 -5°; N6-C7-C9-C10 -94°; C7-C9-C10-C11 76°; hydrogen bond N6-H···O12 2.29 Å	0.00
2	C1-C2-C5-N6 -180°; C2-C5-N6-C7 -100°; C5-N6-C7-O8 -3°; N6-C7-C9-C10 -149°; C7-C9-C10-C11 67°	0.52
3	C1-C2-C5-N6 -61°; C2-C5-N6-C7 -102°; C5-N6-C7-O8 2°; N6-C7-C9-C10 -151°; C7-C9-C10-C11 -84°; hydrogen bond O13-H···O8 1.70 Å	4.66
4	C1-C2-C5-N6 -60°; C2-C5-N6-C7 157°; C5-N6-C7-O8 -4°; N6-C7-C9-C10 -83°; C7-C9-C10-C11 79°; hydrogen bond N6-H···O12 2.10 Å	7.21
5	C1-C2-C5-N6 -60°; C2-C5-N6-C7 -101°; C5-N6-C7-O8 0°; N6-C7-C9-C10 -179°; C7-C9-C10-C11 179°	8.58

**C[S@](=O)C(=S)CF**

conformer	shape	energy above the lowest (kJ/mol)
1	C1-S2-C4-S5 110°; S2-C4-C6-F7 8°	0.00
2	C1-S2-C4-S5 -86°; S2-C4-C6-F7 -71°	1.67
3	C1-S2-C4-S5 -47°; S2-C4-C6-F7 64°	5.67

**NC(=O)/C=N/OC(=O)CCO**

conformer	shape	energy above the lowest (kJ/mol)
1	H12-N1-C2-O3 1°; N1-C2-C4-N5 0°; C4-N5-O6-C7 -179°; N5-O6-C7-O8 1°; O6-C7-C9-C10 -174°; hydrogen bond O11-H···O8 2.20 Å	0.00
2	H12-N1-C2-O3 -2°; N1-C2-C4-N5 -1°; C4-N5-O6-C7 180°; N5-O6-C7-O8 180°; O6-C7-C9-C10 178°; hydrogen bond O11-H···O8 2.20 Å	6.48
3	H12-N1-C2-O3 -180°; N1-C2-C4-N5 0°; C4-N5-O6-C7 179°; N5-O6-C7-O8 -1°; O6-C7-C9-C10 176°	9.84

**NC(=O)/C=N\OC(=O)CCO**

conformer	shape	energy above the lowest (kJ/mol)
1	H12-N1-C2-O3 -172°; N1-C2-C4-N5 -30°; C4-N5-O6-C7 156°; N5-O6-C7-O8 -5°; O6-C7-C9-C10 96°; hydrogen bond N1-H···O11 2.16 Å	0.00
2	H12-N1-C2-O3 -179°; N1-C2-C4-N5 -5°; C4-N5-O6-C7 -177°; N5-O6-C7-O8 2°; O6-C7-C9-C10 -175°; hydrogen bond O11-H···O8 2.23 Å	0.49
3	H12-N1-C2-O3 -174°; N1-C2-C4-N5 -33°; C4-N5-O6-C7 157°; N5-O6-C7-O8 -7°; O6-C7-C9-C10 31°; hydrogen bond N1-H···O11 2.08 Å	1.45
4	H12-N1-C2-O3 1°; N1-C2-C4-N5 -19°; C4-N5-O6-C7 162°; N5-O6-C7-O8 -8°; O6-C7-C9-C10 12°; hydrogen bond N1-H···O11 2.11 Å	4.58

**C1N[C@H]2CCSC[C@H]2CO1**

conformer	shape	energy above the lowest (kJ/mol)
1	differs in other angles	0.00
2	differs in other angles	7.94
3	differs in other angles	12.77
4	differs in other angles	20.62